Computed heats of reaction (gas phase, 298.15 K, ±0.5 kcal/mol)

reaction: type, ΔH (kcal/mol)
OOCC=CB(O)O + [H][H] (hydrogen) = OCC=CB(O)O + O (water): reduction of the hydroperoxide with hydrogen, -75.4